Reaction enthalpies from bond strengths, calculated (gas phase, 298.15 K, bond dissociation enthalpies in kcal/mol, ±0.5 kcal/mol)

N#CC=CBr + hydrogen ([H][H]) -> hydrogen cyanide (C#N) + C=CBr
Broken: C-C in N#CC=CBr 128.9, H-H in hydrogen ([H][H]) 104.1
Formed: C-H in hydrogen cyanide (C#N) 126.3, C-H in C=CBr 110.1
ΔH = 233.0 - 236.4 = -3.4 kcal/mol

CC(=O)N=CC1CCC1 + methane (C) -> CC=NC(C)=O + cyclobutane (C1CCC1)
Broken: C-C in CC(=O)N=CC1CCC1 93.2, C-H in methane (C) 104.7
Formed: C-C in CC=NC(C)=O 92.9, C-H in cyclobutane (C1CCC1) 99.8
ΔH = 197.9 - 192.7 = 5.2 kcal/mol

OCCC1=CCC1 + bromine (BrBr) -> OCCC1=CC(Br)C1 + hydrogen bromide (Br)
Broken: C-H in OCCC1=CCC1 91.5, Br-Br in bromine (BrBr) 46.0
Formed: C-Br in OCCC1=CC(Br)C1 63.8, H-Br in hydrogen bromide (Br) 87.2
ΔH = 137.5 - 151.0 = -13.5 kcal/mol

Cn1nnc(CN)n1 + chloromethane (CCl) -> methane (C) + Cn1nnc(C(N)Cl)n1
Broken: H-C in Cn1nnc(CN)n1 81.3, C-Cl in chloromethane (CCl) 83.6
Formed: H-C in methane (C) 104.7, C-Cl in Cn1nnc(C(N)Cl)n1 69.0
ΔH = 164.9 - 173.7 = -8.8 kcal/mol